Bond dissociation enthalpies of chloromethylbenzene (ClCc1ccccc1), computed (gas phase, 298.15 K, from a machine-learned potential, ±0.02 eV):

bond	radicals formed	bond dissociation enthalpy (eV)
C-H	ClCc1[c]cccc1 + hydrogen atom ([H])	4.905
C-H	ClCc1cc[c]cc1 + hydrogen atom ([H])	4.898
C-H	ClCc1c[c]ccc1 + hydrogen atom ([H])	4.894
C-C	[CH2]Cl + phenyl radical ([c]1ccccc1)	4.364
C-H	Cl[CH]c1ccccc1 + hydrogen atom ([H])	3.747
C-Cl	chlorine atom ([Cl]) + benzyl radical ([CH2]c1ccccc1)	3.105